**Conformers, calculated (gas phase, atoms numbered as in the SMILES, hydrogens last, ±0.1 kcal/mol)**

N/C(O)=C\C(=O)CBr

conformer,shape,relative energy (kcal/mol)
1,H9-N1-C2-O3 179°; N1-C2-O3-H11 -179°; C2-C4-C5-O6 -1°; C4-C5-C7-Br8 5°; hydrogen bond N1-H···O6 1.85 Å,0.00
2,H9-N1-C2-O3 32°; N1-C2-O3-H11 17°; C2-C4-C5-O6 -3°; C4-C5-C7-Br8 64°; hydrogen bond N1-H···O6 1.86 Å,3.77
3,H9-N1-C2-O3 -146°; N1-C2-O3-H11 -170°; C2-C4-C5-O6 -179°; C4-C5-C7-Br8 -84°,8.06

N/C(O)=C/C(=O)CC(=O)O

conformer,shape,relative energy (kcal/mol)
1,H11-N1-C2-O3 178°; N1-C2-O3-H13 -180°; C2-C4-C5-O6 -1°; C4-C5-C7-C8 136°; C5-C7-C8-O9 -147°; hydrogen bond O3-H···O6 1.54 Å; hydrogen bond O10-H···O6 1.75 Å,0.00
2,H11-N1-C2-O3 -7°; N1-C2-O3-H13 -179°; C2-C4-C5-O6 0°; C4-C5-C7-C8 -36°; C5-C7-C8-O9 80°; hydrogen bond O3-H···O6 1.53 Å,1.92
3,H11-N1-C2-O3 -171°; N1-C2-O3-H13 -179°; C2-C4-C5-O6 0°; C4-C5-C7-C8 -137°; C5-C7-C8-O9 -120°; hydrogen bond O3-H···O6 1.51 Å,2.76
4,H11-N1-C2-O3 10°; N1-C2-O3-H13 179°; C2-C4-C5-O6 2°; C4-C5-C7-C8 100°; C5-C7-C8-O9 -24°; hydrogen bond O3-H···O6 1.50 Å,2.86

N/C(O)=C/C(=O)CC(F)F

conformer,shape,relative energy (kcal/mol)
1,H11-N1-C2-O3 10°; N1-C2-O3-H13 179°; C2-C4-C5-O6 0°; C4-C5-C7-C8 126°; C5-C7-C8-F9 174°; hydrogen bond O3-H···O6 1.51 Å,0.00
2,H11-N1-C2-O3 11°; N1-C2-O3-H13 179°; C2-C4-C5-O6 1°; C4-C5-C7-C8 66°; C5-C7-C8-F9 -69°; hydrogen bond O3-H···O6 1.52 Å,2.29